Distorted molecules: computed positions (Å) and forces (eV/Å, ±0.009); atoms in the order of the SMILES, hydrogens last

Clc1ccc(C[SiH2]c2ccc(Cl)cc2)cc1

Energy above the relaxed shape: 0.433 eV

atom  x (Å)   y (Å)   z (Å)   Fx (eV/Å)  Fy (eV/Å)  Fz (eV/Å)
Cl1   1.693   2.727   -3.689  -0.173     -0.036     0.164
C2    0.746   1.474   -2.918  1.073      0.545      -1.114
C3    -0.240  1.814   -2.036  -0.791     1.506      1.095
C4    -0.981  0.832   -1.414  -0.377     -0.216     0.668
C5    -0.710  -0.524  -1.698  -1.421     0.123      1.349
C6    -1.461  -1.598  -0.929  -0.735     -0.860     -1.745
Si7   -0.482  -2.207  0.528   0.766      -0.915     -0.631
C8    0.048   -0.813  1.597   -1.424     0.302      1.029
C9    -0.707  -0.524  2.784   1.863      0.131      -0.677
C10   -0.330  0.536   3.586   -0.696     0.128      -0.017
C11   0.690   1.393   3.170   -1.360     -0.190     1.969
Cl12  1.047   2.736   4.171   0.246      0.422      0.210
C13   1.375   1.148   2.053   1.922      0.697      -2.207
C14   1.038   0.078   1.236   0.128      -0.319     0.388
C15   0.261   -0.853  -2.595  1.745      0.867      -1.516
C16   1.023   0.182   -3.245  -0.611     -2.149     0.480
H17   -0.380  2.880   -1.790  -0.047     -0.731     -0.189
H18   -1.740  1.109   -0.639  0.757      -0.341     -0.906
H19   -1.672  -2.474  -1.660  0.318      1.215      1.300
H20   -2.446  -1.227  -0.606  0.280      -0.047     -0.093
H21   -1.251  -3.221  1.276   -0.048     0.108      0.132
H22   0.733   -2.889  -0.063  -0.366     0.247      0.277
H23   -1.452  -1.195  3.127   -0.694     -0.460     0.140
H24   -0.871  0.746   4.499   0.093      0.015      -0.001
H25   2.196   1.816   1.755   -0.479     -0.347     0.162
H26   1.602   -0.092  0.350   0.363      -0.038     -0.566
H27   0.501   -1.888  -2.829  -0.150     0.174      0.101
H28   1.795   -0.085  -3.964  -0.185     0.168      0.200

C[Si](C)(C)/C=C/[C@@H](C=O)CN

Energy above the relaxed shape: 2.304 eV

atom  x (Å)   y (Å)   z (Å)   Fx (eV/Å)  Fy (eV/Å)  Fz (eV/Å)
C1    -1.819  -1.999  -2.114  0.071      6.327      -6.876
Si2   -0.420  -0.558  -1.961  -0.972     -2.593     1.988
C3    -0.487  0.585   -3.406  2.274      -0.954     1.381
C4    1.232   -1.517  -1.764  -0.088     1.330      -1.614
C5    -0.760  0.366   -0.306  6.526      -4.012     -0.434
C6    0.097   0.345   0.769   -1.095     -0.306     -2.419
C7    -0.216  1.086   1.998   0.744      0.753      1.276
C8    -0.898  0.142   2.992   2.523      1.726      3.171
O9    -0.499  0.035   4.183   -1.530     -0.195     -3.397
C10   1.003   1.763   2.607   2.320      -2.851     0.026
N11   2.063   0.632   2.931   2.380      5.713      -5.812
H12   -1.882  -2.609  -1.383  -0.226     -4.258     5.006
H13   -2.824  -1.445  -2.248  1.347      -0.874     0.309
H14   -1.654  -2.506  -3.122  -0.146     0.358      1.380
H15   -0.312  0.052   -4.299  0.262      -0.466     -1.123
H16   0.317   1.282   -3.205  0.165      0.343      -0.353
H17   -1.375  1.083   -3.448  -2.427     1.403      -0.171
H18   1.391   -2.095  -2.719  0.200      0.720      0.868
H19   2.028   -0.752  -1.583  -0.265     -0.783     -0.411
H20   1.269   -2.221  -0.964  -0.279     -0.391     0.661
H21   -1.545  0.915   -0.278  -5.235     3.683      0.520
H22   1.021   -0.235  0.742   -0.266     0.151      0.139
H23   -0.862  1.932   1.784   -0.818     -0.225     -0.185
H24   -1.747  -0.322  2.558   -1.093     -1.065     0.054
H25   0.808   2.253   3.518   -0.715     0.706      1.007
H26   1.490   2.471   1.934   -0.224     -0.257     -0.154
H27   1.802   0.208   3.696   -1.528     -2.501     5.155
H28   2.982   1.172   3.074   -1.905     -1.484     0.010

CC(=O)O[C@@H](Cl)CCF

Energy above the relaxed shape: 6.995 eV

atom  x (Å)   y (Å)   z (Å)   Fx (eV/Å)  Fy (eV/Å)  Fz (eV/Å)
C1    1.944   2.475   -1.265  -1.437     -11.998    -18.832
C2    0.550   1.306   -1.291  3.330      11.311     -7.426
O3    -0.397  1.494   -1.935  -3.099     -0.072     -3.395
O4    0.710   0.711   -0.324  0.774      -11.366    11.921
C5    -0.277  -0.455  -0.200  -4.333     0.121      -0.393
Cl6   0.235   -1.944  -1.282  -0.456     2.134      1.285
C7    -0.601  -0.970  1.275   8.363      1.499      0.212
C8    -1.643  -1.933  1.575   4.058      -0.468     1.613
F9    -2.619  -1.233  1.184   -7.238     1.576      -1.191
H10   1.733   2.955   -2.190  0.092      1.450      0.135
H11   2.800   1.633   -1.584  -1.797     2.445      1.171
H12   2.007   2.736   -0.469  1.409      6.346      16.489
H13   -1.311  -0.001  -0.608  2.686      -1.309     0.252
H14   0.433   -1.465  1.402   -1.170     0.466      0.795
H15   -0.546  -0.066  1.955   -0.526     -0.950     -0.800
H16   -1.443  -2.804  1.074   -0.229     -2.228     -2.211
H17   -1.628  -2.329  2.598   -0.429     1.045      0.374